Calculated reaction enthalpies from bond strengths (gas phase, 298.15 K, bond dissociation enthalpies in kcal/mol, ±0.6 kcal/mol)

c1ccc(CNc2ccncc2)cc1 + hydrogen fluoride (F) -> fluorobenzene (Fc1ccccc1) + CNc1ccncc1
Broken: C-C in c1ccc(CNc2ccncc2)cc1 94.3, F-H in hydrogen fluoride (F) 136.3
Formed: C-F in fluorobenzene (Fc1ccccc1) 126.6, C-H in CNc1ccncc1 92.0
ΔH = 230.6 - 218.6 = 12.0 kcal/mol